# Tautomeric equilibria, computed (gas phase, 298.15 K, ±0.018 eV)

tautomer A: tautomer B, ΔH (A to B) (eV), ΔG (A to B) (eV)
COC(C)CC(=O)O: COC(C)C=C(O)O, 0.908, 0.943
COC(C)CC(N)=O: COC(C)CC(=N)O, 0.510, 0.527
COC(C)CC(N)=O: COC(C)C=C(N)O, 0.879, 0.904
COC(C)CNC(C)=O: C=C(O)NCC(C)OC, 1.083, 1.158
COC(C)CNC(C)=O: COC(C)CN=C(C)O, 0.524, 0.584
COCC(C)NC(C)=O: COCC(C)N=C(C)O, 0.515, 0.561
COCC(C)NC(C)=O: C=C(O)NC(C)COC, 1.086, 1.149